Tautomers (computed, isolated molecules, 298.15 K, ±1 kcal/mol)

| tautomer A | tautomer B | ΔH (A to B) (kcal/mol) | ΔG (A to B) (kcal/mol) |
| --- | --- | --- | --- |
| COC(=O)N1CCOC(OC(C)=O)C1 | C=C(O)OC1CN(C(=O)OC)CCO1 | 27.2 | 27.2 |
| c1cc(CCCC2c3nn[nH]c3C3CCCCC23)c2n[nH]nc2c1 | c1cc(CCCC2c3[nH]nnc3C3CCCCC32)c2n[nH]nc2c1 | -3.5 | -3.3 |
| c1cc(CCCC2c3nn[nH]c3C3CCCCC23)c2n[nH]nc2c1 | c1cc(CCCC2c3n[nH]nc3C3CCCCC32)c2n[nH]nc2c1 | -5.7 | -5.7 |
| c1cc(CCCC2c3nn[nH]c3C3CCCCC23)c2n[nH]nc2c1 | c1cc(CCCC2c3[nH]nnc3C3CCCCC32)c2[nH]nnc2c1 | 0.8 | 0.1 |
| c1cc(CCCC2c3nn[nH]c3C3CCCCC23)c2n[nH]nc2c1 | c1cc(CCCC2c3nn[nH]c3C3CCCCC23)c2nn[nH]c2c1 | 0.8 | 0.6 |